# Bond lengths and angles (computed, gas phase, atoms numbered as in the SMILES, hydrogens last)

## CC(C)(C)C=C=Cc1ccc(C#N)cc1

| bond | length (Å) |
| --- | --- |
| C1-C2 | 1.530 |
| C2-C3 | 1.530 |
| C2-C4 | 1.523 |
| C2-C5 | 1.515 |
| C5=C6 | 1.306 |
| C6=C7 | 1.315 |
| C7-C8 | 1.469 |
| C8:C9 | 1.397 |
| C9:C10 | 1.387 |
| C10:C11 | 1.395 |
| C11-C12 | 1.433 |
| C12#N13 | 1.158 |
| C11:C14 | 1.399 |
| C14:C15 | 1.383 |
| C15:C8 | 1.400 |

| angle | value (degrees) |
| --- | --- |
| C1-C2-C3 | 109.4 |
| C1-C2-C4 | 109.9 |
| C1-C2-C5 | 108.3 |
| C3-C2-C4 | 109.9 |
| C3-C2-C5 | 108.1 |
| C4-C2-C5 | 111.2 |
| C2-C5-C6 | 125.4 |
| C5-C6-C7 | 178.6 |
| C6-C7-C8 | 124.3 |
| C7-C8-C9 | 119.3 |
| C7-C8-C15 | 121.9 |
| C9-C8-C15 | 118.8 |
| C8-C9-C10 | 121.0 |
| C9-C10-C11 | 119.7 |

## COC(=O)[C@@H]1C[C@H]1C(F)F

| bond | length (Å) |
| --- | --- |
| C1-O2 | 1.433 |
| O2-C3 | 1.339 |
| C3=O4 | 1.207 |
| C3-C5 | 1.480 |
| C5-C6 | 1.511 |
| C6-C7 | 1.489 |
| C7-C8 | 1.491 |
| C8-F9 | 1.361 |
| C8-F10 | 1.360 |
| C7-C5 | 1.506 |

| angle | value (degrees) |
| --- | --- |
| C1-O2-C3 | 114.3 |
| O2-C3-O4 | 123.8 |
| O2-C3-C5 | 111.6 |
| O4-C3-C5 | 124.6 |
| C3-C5-C6 | 116.7 |
| C3-C5-C7 | 115.8 |
| C6-C5-C7 | 59.1 |
| C5-C6-C7 | 60.3 |
| C6-C7-C8 | 120.1 |
| C6-C7-C5 | 60.6 |
| C8-C7-C5 | 118.6 |
| C7-C8-F9 | 110.8 |
| C7-C8-F10 | 110.2 |
| F9-C8-F10 | 106.9 |